## Heats of reaction, computed (isolated molecules, 298.15 K, ±3 kJ/mol)

reaction,type,ΔH (kJ/mol)
C=CN1CC(C(F)(F)F)CC1=O + Br ⇌ O=C1CC(C(F)(F)F)CN1CCBr,addition of hydrogen bromide to the C=C bond,-54.6